Computed conformers of O=C[C@H]1CC[C@@H]1c1ccncc1 (isolated molecules, atoms numbered as in the SMILES, hydrogens last, machine-learned potential, ±0.4 kJ/mol):

conformer: shape | energy above the lowest (kJ/mol)
- 1: O1-C2-C3-C4 -109°; C5-C6-C7-C8 6° | 0.00
- 2: O1-C2-C3-C4 -170°; C5-C6-C7-C8 32° | 6.20
- 3: O1-C2-C3-C4 -101°; C5-C6-C7-C8 -27° | 6.38
- 4: O1-C2-C3-C4 4°; C5-C6-C7-C8 153° | 7.26